Distorted molecules: calculated positions (Å), displacements from the relaxed shape (Å), forces (eV/Å, ±0.009) and work on the way back, half of force times distance (eV); atoms in the order of the SMILES, hydrogens last

# COCC(=O)/C=C/[C@@H](O)C(C)=O

{"atoms": ["C", "O", "C", "C", "O", "C", "C", "C", "O", "C", "C", "O", "H", "H", "H", "H", "H", "H", "H", "H", "H", "H", "H", "H"],
 "positions": [[0.131, -1.548, 3.341], [1.022, -0.529, 3.113], [2.009, -0.972, 2.037], [1.396, -1.009, 0.7], [1.855, -1.697, -0.123], [0.253, -0.07, 0.416], [-0.246, -0.061, -0.807], [-1.461, 0.749, -1.24], [-2.02, 1.599, -0.154], [-1.039, 1.771, -2.375], [-0.349, 1.1, -3.601], [-1.09, 2.896, -2.19], [-0.58, -1.194, 4.109], [-0.539, -1.74, 2.501], [0.52, -2.428, 3.692], [2.314, -1.927, 2.327], [2.692, -0.213, 2.099], [-0.209, 0.608, 1.129], [-0.014, -0.808, -1.484], [-2.259, 0.206, -1.577], [-1.866, 2.417, -0.422], [-0.921, 0.237, -3.834], [-0.453, 1.874, -4.349], [0.64, 0.821, -3.309]],
 "displacements": [[0.071, 0.001, -0.02], [-0.009, 0.025, 0.008], [0.064, -0.011, -0.083], [0.019, -0.018, -0.007], [-0.022, 0.022, 0.004], [0.001, 0.002, 0.009], [0.062, 0.028, -0.002], [-0.022, -0.054, -0.024], [-0.073, 0.052, -0.001], [-0.046, 0.032, -0.03], [0.041, -0.032, -0.026], [0.053, -0.035, 0.01], [0.006, -0.023, -0.038], [0.004, 0.021, 0.028], [-0.014, 0.049, -0.002], [-0.049, 0.023, -0.006], [-0.069, 0.023, -0.026], [-0.103, 0.017, -0.052], [-0.083, -0.017, 0.057], [-0.03, 0.037, 0.069], [0.033, -0.055, 0.015], [0.008, 0.004, 0.038], [-0.059, 0.015, 0.031], [0.002, -0.021, 0.05]],
 "forces": [[-3.271, 1.9, 0.238], [2.175, -0.106, -1.858], [-3.873, 0.668, 2.644], [-2.139, 2.789, 1.862], [1.554, -2.575, -3.05], [0.068, 0.363, 0.335], [-2.536, 0.85, 0.262], [1.645, 4.012, 2.193], [-0.184, -7.274, 0.703], [1.615, -7.323, -0.492], [-1.705, 1.707, 1.241], [-0.589, 5.944, 0.668], [0.44, -0.045, -0.098], [0.224, -0.204, -0.459], [1.439, -2.268, 0.699], [1.075, -1.395, 0.261], [2.191, 1.497, -0.048], [0.539, -0.221, 0.208], [1.067, -1.258, -1.389], [-1.771, -1.968, -0.947], [1.07, 5.952, -1.806], [-0.322, -0.851, -0.51], [0.611, -0.244, -0.544], [0.678, 0.05, -0.112]],
 "work": [[0.118], [0.019], [0.237], [0.052], [0.052], [-0.002], [0.067], [0.153], [0.183], [0.147], [0.078], [0.116], [-0.004], [0.008], [0.066], [0.043], [0.058], [0.035], [0.073], [0.043], [0.16], [0.013], [0.028], [0.003]]}

Sum of the work: 1.745 eV. Energy above the relaxed shape: 1.767 eV

# O=C1N[C@@H](C2CC2)[C@@H]1CF

{"atoms": ["O", "C", "N", "C", "C", "C", "C", "C", "C", "F", "H", "H", "H", "H", "H", "H", "H", "H", "H", "H"],
 "positions": [[2.156, 2.634, -0.386], [1.383, 1.767, -0.119], [0.44, 1.566, 0.765], [0.032, 0.286, 0.415], [-1.353, -0.001, -0.187], [-1.904, -1.374, -0.114], [-2.352, -0.345, 0.843], [1.215, 0.348, -0.726], [2.344, -0.587, -0.475], [2.006, -1.909, -0.725], [-0.002, 2.218, 1.425], [0.246, -0.5, 1.135], [-1.58, 0.698, -1.01], [-1.254, -2.141, 0.129], [-2.428, -1.541, -1.04], [-3.427, 0.054, 0.586], [-2.239, -0.54, 1.802], [0.907, 0.261, -1.7], [3.213, -0.329, -1.071], [2.646, -0.564, 0.607]],
 "displacements": [[-0.028, -0.006, -0.013], [-0.033, 0.02, 0.016], [0.049, -0.038, 0.01], [-0.012, 0.056, 0.048], [-0.02, -0.045, -0.008], [-0.013, -0.027, 0.122], [0.087, 0.014, 0.088], [0.012, 0.035, -0.065], [-0.031, 0.01, -0.041], [-0.006, -0.003, 0.002], [0.0, -0.025, -0.001], [0.01, -0.006, -0.028], [0.013, -0.018, -0.023], [0.013, 0.004, -0.008], [0.078, 0.068, 0.042], [-0.003, 0.01, 0.007], [-0.055, -0.039, 0.006], [0.038, -0.015, -0.003], [0.002, -0.004, 0.005], [-0.052, 0.006, -0.002]],
 "forces": [[0.435, 1.263, 0.16], [1.918, -1.116, -2.46], [-2.345, 2.533, 3.059], [0.091, -3.352, -3.163], [2.436, 2.285, 1.379], [-0.326, 0.874, -2.258], [-5.249, 1.421, -4.918], [-0.537, -0.263, 3.665], [0.918, 0.047, 1.693], [-0.253, 0.094, -0.31], [0.527, -0.432, -0.495], [0.09, 0.022, 0.369], [-0.315, -0.638, 0.52], [1.124, -1.34, 0.819], [-0.68, -0.47, 0.302], [2.084, -0.828, 0.815], [1.202, -0.312, 4.243], [-1.042, 0.14, -2.322], [0.113, -0.077, -0.191], [-0.187, 0.147, -0.907]],
 "work": [[0.011], [0.062], [0.09], [0.17], [0.081], [0.147], [0.435], [0.127], [0.049], [0.0], [-0.006], [0.005], [0.002], [-0.001], [0.036], [0.004], [0.014], [0.017], [0.0], [-0.006]]}

Sum of the work: 1.239 eV. Energy above the relaxed shape: 1.251 eV

# NC(=O)[C@@H]1C(=O)OC[C@@H]1C=O

{"atoms": ["N", "C", "O", "C", "C", "O", "O", "C", "C", "C", "O", "H", "H", "H", "H", "H", "H", "H"],
 "positions": [[-0.032, -1.408, -2.141], [0.098, -0.33, -1.527], [0.006, 0.75, -1.85], [0.608, -0.549, 0.063], [-0.462, -1.468, 0.684], [-0.576, -2.661, 0.45], [-1.236, -0.799, 1.607], [-1.021, 0.677, 1.47], [0.399, 0.696, 0.858], [0.773, 2.059, 0.316], [0.107, 3.045, 0.53], [-0.138, -2.323, -1.767], [-0.294, -1.302, -3.115], [1.512, -1.063, -0.052], [-1.012, 1.008, 2.452], [-1.704, 1.063, 0.808], [1.174, 0.61, 1.638], [1.62, 2.001, -0.407]],
 "displacements": [[-0.019, 0.024, 0.032], [-0.052, -0.023, -0.08], [-0.034, -0.069, 0.04], [0.062, 0.002, 0.051], [0.0, 0.022, 0.02], [0.005, 0.004, -0.004], [0.012, 0.007, 0.1], [-0.067, 0.07, 0.023], [-0.061, 0.002, -0.027], [0.01, 0.023, 0.057], [0.013, 0.035, 0.031], [-0.041, -0.003, -0.061], [0.051, 0.033, 0.0], [-0.008, -0.026, -0.071], [0.046, 0.0, 0.003], [-0.033, -0.025, 0.024], [-0.005, 0.033, -0.063], [-0.056, -0.1, -0.058]],
 "forces": [[-1.044, -4.303, -4.898], [2.325, -2.762, 8.437], [-0.988, 7.903, -3.437], [-4.238, -0.203, -1.895], [0.489, -0.97, 0.666], [-0.187, 1.57, 0.295], [0.264, 0.153, -1.398], [3.194, -3.748, -0.402], [1.406, 1.422, 1.204], [-0.878, -0.777, -1.605], [0.631, -0.155, 0.205], [0.14, -0.251, 0.824], [0.023, -0.232, 0.158], [1.488, -0.368, 0.492], [-0.419, 1.076, 1.463], [-1.789, 1.029, -1.15], [-0.443, -0.017, 0.479], [0.027, 0.631, 0.562]],
 "work": [[0.12], [0.366], [0.325], [0.18], [0.004], [-0.002], [0.068], [0.243], [0.058], [0.059], [-0.005], [0.028], [0.003], [0.019], [0.007], [-0.003], [0.014], [0.049]]}

Sum of the work: 1.532 eV. Energy above the relaxed shape: 1.538 eV

# C#C/N=C\C=C\S(C)(=O)=O

{"atoms": ["C", "C", "N", "C", "C", "C", "S", "C", "O", "O", "H", "H", "H", "H", "H", "H", "H"],
 "positions": [[-2.516, 2.668, 1.804], [-1.337, 2.73, 1.552], [0.007, 2.879, 1.36], [0.698, 1.911, 0.906], [0.149, 0.586, 0.538], [1.005, -0.338, 0.061], [0.39, -1.978, -0.371], [0.49, -2.061, -2.098], [-1.049, -2.029, 0.004], [1.283, -2.896, 0.247], [-3.537, 2.643, 2.002], [1.798, 2.115, 0.755], [-0.872, 0.373, 0.685], [2.014, -0.166, -0.134], [-0.198, -1.274, -2.542], [1.501, -1.9, -2.396], [0.166, -3.103, -2.384]],
 "displacements": [[-0.005, -0.026, 0.008], [-0.013, 0.016, -0.025], [0.011, 0.018, -0.015], [0.009, 0.024, 0.007], [-0.028, 0.011, 0.005], [0.024, 0.025, 0.039], [0.028, -0.009, -0.031], [0.003, 0.0, -0.001], [-0.024, -0.025, -0.008], [-0.002, 0.015, 0.028], [0.017, -0.017, 0.016], [0.049, 0.042, -0.006], [0.002, 0.011, -0.003], [-0.028, 0.056, 0.005], [-0.037, 0.038, -0.002], [-0.023, 0.021, -0.007], [0.012, -0.041, -0.021]],
 "forces": [[0.872, 0.114, -0.235], [0.832, -0.041, 0.01], [-1.063, 0.608, 0.341], [0.783, -0.613, -0.508], [2.349, 0.32, -0.141], [-2.483, -0.615, -0.35], [-3.221, 0.967, 2.256], [-1.578, -0.15, -1.228], [2.74, 0.247, -0.952], [0.596, -0.545, -0.165], [-0.848, -0.047, 0.167], [-1.272, -0.404, 0.182], [-1.06, -0.204, 0.136], [1.528, 0.224, -0.126], [0.846, -1.103, 0.573], [0.72, 0.098, -0.268], [0.261, 1.143, 0.308]],
 "work": [[0.005], [0.006], [0.003], [0.006], [0.031], [0.044], [0.084], [0.002], [0.032], [0.007], [0.005], [0.04], [0.002], [0.015], [0.037], [0.006], [0.025]]}

Sum of the work: 0.352 eV. Energy above the relaxed shape: 0.359 eV

# CC(=O)C[C@@H]1C(=O)NC(=O)[C@@H]1Br

{"atoms": ["C", "C", "O", "C", "C", "C", "O", "N", "C", "O", "C", "Br", "H", "H", "H", "H", "H", "H", "H", "H"],
 "positions": [[2.573, 0.309, 1.973], [1.139, 0.578, 1.458], [0.621, 1.647, 1.625], [0.456, -0.545, 0.703], [-0.777, -0.159, -0.025], [-1.473, -1.346, -0.686], [-1.619, -2.407, -0.236], [-2.088, -0.818, -1.765], [-1.862, 0.487, -2.1], [-2.304, 1.117, -2.952], [-0.723, 0.88, -1.129], [0.99, 0.86, -2.103], [3.198, 0.34, 1.197], [2.88, 1.211, 2.634], [2.608, -0.542, 2.475], [1.247, -0.911, -0.024], [0.249, -1.364, 1.339], [-1.451, 0.288, 0.78], [-2.714, -1.34, -2.347], [-0.839, 1.883, -0.757]],
 "displacements": [[0.041, -0.049, 0.014], [-0.002, -0.009, 0.02], [0.071, 0.014, 0.027], [-0.049, 0.019, 0.014], [-0.001, -0.011, -0.028], [0.042, -0.032, -0.054], [-0.012, 0.031, -0.023], [0.031, 0.016, 0.017], [-0.072, 0.014, 0.0], [-0.039, -0.003, 0.041], [-0.009, -0.02, -0.02], [0.027, -0.032, -0.004], [-0.021, 0.026, 0.084], [0.059, 0.044, 0.014], [0.014, 0.056, -0.002], [0.024, 0.066, -0.003], [-0.036, -0.002, -0.063], [-0.001, 0.029, 0.018], [0.037, 0.046, -0.008], [0.006, -0.036, 0.014]],
 "forces": [[-2.979, 5.582, 1.539], [1.014, -0.59, 0.37], [-0.638, 0.738, -0.028], [2.326, 0.219, -1.444], [-0.67, 0.8, 0.873], [0.265, 4.057, 0.752], [-0.174, -3.916, 1.091], [-1.793, -0.713, -2.229], [3.989, -1.854, 3.992], [-2.366, 2.419, -3.549], [0.223, 0.474, 0.112], [-0.511, 0.033, 0.02], [2.478, -0.285, -3.167], [-0.697, -1.629, -0.902], [0.382, -3.816, 2.176], [-0.873, 0.195, 0.718], [-0.175, -0.885, 0.845], [0.321, -0.686, -1.102], [-0.237, -0.46, -0.028], [0.114, 0.318, -0.037]],
 "work": [[0.187], [-0.005], [0.018], [0.065], [0.016], [0.08], [0.072], [0.052], [0.157], [0.03], [0.007], [0.007], [0.163], [0.063], [0.106], [0.005], [0.023], [0.02], [0.015], [0.006]]}

Sum of the work: 1.086 eV. Energy above the relaxed shape: 1.056 eV

# CC(=O)C/C=C/C=N

{"atoms": ["C", "C", "O", "C", "C", "C", "C", "N", "H", "H", "H", "H", "H", "H", "H", "H", "H"],
 "positions": [[-2.768, -0.264, -1.383], [-1.342, -0.034, -1.382], [-0.808, 0.627, -2.152], [-0.559, -0.772, -0.216], [0.761, -0.156, -0.013], [1.317, 0.213, 1.235], [2.625, 0.668, 1.359], [3.084, 1.037, 2.464], [-3.254, 0.148, -2.271], [-3.065, -1.396, -1.233], [-3.323, 0.191, -0.595], [-0.612, -1.813, -0.433], [-1.124, -0.584, 0.67], [1.317, -0.17, -0.853], [0.618, 0.114, 2.121], [3.29, 0.753, 0.451], [4.061, 1.421, 2.341]],
 "displacements": [[0.073, 0.031, 0.008], [0.015, 0.011, -0.047], [-0.023, -0.01, 0.003], [0.055, -0.055, -0.024], [-0.007, 0.039, -0.014], [0.054, 0.028, 0.052], [0.006, -0.03, 0.035], [0.011, -0.007, -0.004], [-0.009, 0.069, 0.056], [-0.011, -0.038, 0.053], [-0.002, -0.024, -0.039], [-0.022, -0.028, 0.007], [0.078, 0.049, -0.053], [-0.066, -0.058, 0.035], [-0.054, -0.02, 0.03], [0.087, -0.013, 0.048], [0.032, 0.04, -0.039]],
 "forces": [[-3.121, -2.574, -0.533], [-0.624, -3.556, 4.68], [2.868, 3.417, -3.991], [-1.118, 2.19, -0.398], [0.45, -0.29, 4.677], [-4.826, -2.05, -2.569], [2.229, 0.716, -2.036], [2.07, 1.292, 1.917], [0.328, -0.392, -0.163], [0.81, 2.038, -0.57], [0.127, 0.579, 1.077], [0.419, -0.917, -0.149], [-0.748, -0.226, 0.723], [2.221, 0.457, -2.53], [1.28, 0.301, -0.898], [-1.062, -0.297, 0.479], [-1.302, -0.689, 0.284]],
 "work": [[0.156], [0.134], [0.056], [0.086], [0.04], [0.226], [0.04], [-0.003], [0.02], [0.058], [0.028], [-0.008], [0.054], [0.131], [0.051], [0.033], [0.04]]}

Sum of the work: 1.142 eV. Energy above the relaxed shape: 1.135 eV